Computed vibrations of C#CCC(C)(C)c1cc(N(C)C)c2ccccc2c1O, C18H21NO (gas phase, harmonic)

Harmonic vibrations (cm^-1): 31, 41, 64, 81, 112, 131, 148, 151, 191, 201, 229, 236, 244, 256, 263, 308, 311, 327, 328, 353, 361, 365, 380, 393, 420, 426, 467, 484, 490, 511, 545, 577, 615, 634, 645, 648, 658, 709, 733, 768, 777, 796, 832, 867, 895, 904, 909, 940, 958, 965, 966, 1001, 1010, 1040, 1051, 1069, 1079, 1101, 1122, 1163, 1172, 1181, 1191, 1197, 1223, 1224, 1235, 1252, 1278, 1291, 1319, 1338, 1342, 1394, 1400, 1414, 1423, 1433, 1443, 1449, 1472, 1480, 1490, 1494, 1500, 1502, 1505, 1513, 1513, 1527, 1530, 1552, 1627, 1644, 1673, 2171, 2953, 2964, 3031, 3034, 3043, 3077, 3078, 3101, 3107, 3118, 3121, 3132, 3138, 3149, 3156, 3187, 3202, 3213, 3239, 3462, 3850
Zero-point energy: 217.3 kcal/mol
Entropy at 298.15 K (vibrations below 60 cm^-1 counted as 60): 586.1 J/(mol K)
Rotational constants (GHz): 0.462, 0.287, 0.220